Enthalpies of isomers of C4H9NSi (calculated, isolated molecules, 298.15 K, machine-learned potential, ±0.16 kcal/mol)

isomer: ΔH relative to the lowest isomer listed (kcal/mol)
N/C=C\C=C\[SiH3]: 0.8
N/C=C\C=C/[SiH3]: 2.3
N/C=C/C=C/[SiH3]: 0.0
N/C=C/C=C\[SiH3]: 1.4